## Proton affinities, computed (gas phase, 298.15 K, ±2 kJ/mol)

### C=CC(Cl)OC(C)=O

ion formed,atom,proton affinity (kJ/mol)
C=CC(Cl)OC(C)=[OH+],O,809

### Cc1cccc(S(C)=O)c1

ion formed,atom,proton affinity (kJ/mol)
Cc1cccc(S(C)=[OH+])c1,O,909

### CS(=O)(=O)CCCCCO

ion formed,atom,proton affinity (kJ/mol)
CS(=O)(=O)CCCCC[OH2+],O,897
CS(=O)(=[OH+])CCCCCO,O,890

### CC(=O)Nc1ccc(N(C)C)nn1

ion formed,atom,proton affinity (kJ/mol)
CC(=O)Nc1ccc(N(C)C)n[nH+]1,N,990
CC(=O)Nc1ccc(N(C)C)[nH+]n1,N,981
CC(=O)Nc1ccc([NH+](C)C)nn1,N,925

### NC(=O)COc1cccc(O)c1

ion formed,atom,proton affinity (kJ/mol)
NC(=[OH+])COc1cccc(O)c1,O,874
NC(=O)COc1cccc([OH2+])c1,O,753

### C#CC1CC(C(N)=O)OC1=O

ion formed,atom,proton affinity (kJ/mol)
C#CC1CC(C(N)=[OH+])OC1=O,O,842
C#CC1CC(C(N)=O)OC1=[OH+],O,832

### CP(C)C1=CC(S(C)=O)C1

ion formed,atom,proton affinity (kJ/mol)
C[PH+](C)C1=CC(S(C)=O)C1,P,959
CP(C)C1=CC(S(C)=[OH+])C1,O,916

### CS(=O)(=O)C(O)C1CCCCC1Oc1cncc(C(N)=O)c1

ion formed,atom,proton affinity (kJ/mol)
CS(=O)(=O)C(O)C1CCCCC1Oc1c[nH+]cc(C(N)=O)c1,N,947
CS(=O)(=O)C(O)C1CCCCC1Oc1cncc(C(N)=[OH+])c1,O,919
CS(=O)(=O)C(O)C1CCCCC1[OH+]c1cncc(C(N)=O)c1,O,849
CS(=O)(=[OH+])C(O)C1CCCCC1Oc1cncc(C(N)=O)c1,O,838